**Enthalpies of homolysis of CC(C)OC(=O)CCO (computed, isolated molecules, 298.15 K, ±0.02 eV)**

bond	radicals formed	enthalpy of homolysis (eV)
C-C	[CH2]C(=O)OC(C)C + [CH2]O	3.709
C-C	[CH3] + C[CH]OC(=O)CCO	3.901
C-O	C[CH]C + [O]C(=O)CCO	4.021
C-H	CC(C)OC(=O)C[CH]O + [H]	4.109
C-C	CC(C)O[C]=O + [CH2]CO	4.141
C-H	CC(C)OC(=O)[CH]CO + [H]	4.176
C-O	[CH2]CC(=O)OC(C)C + [OH]	4.186
C-H	C[C](C)OC(=O)CCO + [H]	4.312
C-O	CC(C)[O] + O=[C]CCO	4.455
C-H	[CH2]C(C)OC(=O)CCO + [H]	4.462
O-H	CC(C)OC(=O)CC[O] + [H]	4.675